# Bond strengths of CCOC(=O)c1cccc(CO)c1, computed (isolated molecules, 298.15 K, ±0.6 kcal/mol)

bond: radicals formed | bond dissociation enthalpy (kcal/mol)
C-H: CCOC(=O)c1[c]c(CO)ccc1 + hydrogen atom ([H]) | 114.1
C-H: CCOC(=O)c1[c]ccc(CO)c1 + hydrogen atom ([H]) | 113.9
C-H: CCOC(=O)c1cc[c]c(CO)c1 + hydrogen atom ([H]) | 113.5
C-H: CCOC(=O)c1c[c]cc(CO)c1 + hydrogen atom ([H]) | 112.8
C-C: CCO[C]=O + OCc1c[c]ccc1 | 107.4
O-H: CCOC(=O)c1cccc(C[O])c1 + hydrogen atom ([H]) | 105.0
C-H: [CH2]COC(=O)c1cccc(CO)c1 + hydrogen atom ([H]) | 102.8
C-O: CC[O] + O=[C]c1cccc(CO)c1 | 100.7
C-C: CCOC(=O)c1c[c]ccc1 + [CH2]O | 99.4
C-H: C[CH]OC(=O)c1cccc(CO)c1 + hydrogen atom ([H]) | 97.6
C-C: methyl radical ([CH3]) + [CH2]OC(=O)c1cccc(CO)c1 | 90.2
C-O: ethyl radical ([CH2]C) + [O]C(=O)c1cccc(CO)c1 | 89.7
C-H: CCOC(=O)c1cccc([CH]O)c1 + hydrogen atom ([H]) | 83.3
C-O: [CH2]c1cccc(C(=O)OCC)c1 + hydroxyl radical ([OH]) | 81.6